**Conformers, computed (isolated molecules, atoms numbered as in the SMILES, hydrogens last, machine-learned potential, ±0.1 kcal/mol)**

**CN(C)COC(=O)NCBr**

conformer,shape,energy above the lowest (kcal/mol)
1,C1-N2-C4-O5 65°; N2-C4-O5-C6 178°; C4-O5-C6-O7 -1°; O5-C6-N8-C9 166°; C6-N8-C9-Br10 -83°,0.00
2,C1-N2-C4-O5 -66°; N2-C4-O5-C6 170°; C4-O5-C6-O7 0°; O5-C6-N8-C9 166°; C6-N8-C9-Br10 -84°,0.04
3,C1-N2-C4-O5 -65°; N2-C4-O5-C6 -166°; C4-O5-C6-O7 -3°; O5-C6-N8-C9 -17°; C6-N8-C9-Br10 -74°,0.45
4,C1-N2-C4-O5 -166°; N2-C4-O5-C6 -175°; C4-O5-C6-O7 -4°; O5-C6-N8-C9 -17°; C6-N8-C9-Br10 -74°,3.49

**CN(C)COC(=O)NCC(=O)O**

conformer,shape,energy above the lowest (kcal/mol)
1,C1-N2-C4-O5 65°; N2-C4-O5-C6 -176°; C4-O5-C6-O7 -1°; O5-C6-N8-C9 -165°; C6-N8-C9-C10 76°,0.00
2,C1-N2-C4-O5 65°; N2-C4-O5-C6 178°; C4-O5-C6-O7 0°; O5-C6-N8-C9 165°; C6-N8-C9-C10 -82°,0.02
3,C1-N2-C4-O5 64°; N2-C4-O5-C6 173°; C4-O5-C6-O7 0°; O5-C6-N8-C9 -168°; C6-N8-C9-C10 72°,1.46
4,C1-N2-C4-O5 65°; N2-C4-O5-C6 179°; C4-O5-C6-O7 0°; O5-C6-N8-C9 -179°; C6-N8-C9-C10 175°,2.48
5,C1-N2-C4-O5 -69°; N2-C4-O5-C6 -180°; C4-O5-C6-O7 2°; O5-C6-N8-C9 -180°; C6-N8-C9-C10 -177°,2.95

**CN(C)COC(=O)NCCO**

conformer,shape,energy above the lowest (kcal/mol)
1,C1-N2-C4-O5 -69°; N2-C4-O5-C6 100°; C4-O5-C6-O7 -1°; O5-C6-N8-C9 173°; C6-N8-C9-C10 69°; hydrogen bond O11-H···O7 1.87 Å,0.00
2,C1-N2-C4-O5 65°; N2-C4-O5-C6 177°; C4-O5-C6-O7 3°; O5-C6-N8-C9 -171°; C6-N8-C9-C10 -70°; hydrogen bond O11-H···O7 1.88 Å,0.77
3,C1-N2-C4-O5 65°; N2-C4-O5-C6 180°; C4-O5-C6-O7 1°; O5-C6-N8-C9 -168°; C6-N8-C9-C10 84°,1.66
4,C1-N2-C4-O5 63°; N2-C4-O5-C6 149°; C4-O5-C6-O7 -1°; O5-C6-N8-C9 173°; C6-N8-C9-C10 83°,2.07
5,C1-N2-C4-O5 69°; N2-C4-O5-C6 -99°; C4-O5-C6-O7 -5°; O5-C6-N8-C9 -10°; C6-N8-C9-C10 86°,2.28